Deprotonation enthalpies (calculated, gas phase, 298.15 K, ±0.5 kcal/mol)

**CSCSCC(C)=O**

ion formed: atom, deprotonation enthalpy (kcal/mol)
- CSCS[CH-]C(C)=O: C, 352.8
- [CH2-]C(=O)CSCSC: C, 358.7

**NCCC(=O)CC(O)C1CCC1**

- NC[CH-]C(=O)CC(O)C1CCC1: C, 350.3
- NCCC(=O)[CH-]C(O)C1CCC1: C, 353.0
- NCCC(=O)CC([O-])C1CCC1: O, 360.2

**CN(C)C1NC(=O)C1C(N)=O**

- CN(C)C1[N-]C(=O)C1C(N)=O: N, 345.2
- CN(C)C1NC(=O)[C-]1C(N)=O: C, 347.5
- CN(C)C1NC(=O)C1C([NH-])=O: N, 355.0

**CCCC(=O)C=CCCl**

- CC[CH-]C(=O)C=CCCl: C, 354.7

**COCC#CCO**

- COCC#CC[O-]: O, 369.1

**C[Si](C)(C)CC(=O)C(O)C(=O)O**

- C[Si](C)(C)CC(=O)C(O)C(=O)[O-]: O, 329.0
- C[Si](C)(C)CC(=O)[C-](O)C(=O)O: C, 336.0
- C[Si](C)(C)[CH-]C(=O)C(O)C(=O)O: C, 338.9